**Calculated reaction thermochemistry (gas phase, 298.15 K, from a machine-learned potential, ±0.03 eV)**

{"reaction": "O=[N+]([O-])C1CCC([N+](=O)[O-])CC1 + ClCl → O=[N+]([O-])C1CCC([N+](=O)[O-])C(Cl)C1 + Cl", "type": "chlorination of a saturated carbon", "reaction_enthalpy_ev": -1.229, "delta_g_ev": -1.203}
{"reaction": "O=[N+]([O-])C1CCC([N+](=O)[O-])CC1 + ClCl → O=[N+]([O-])C1CCC(Cl)([N+](=O)[O-])CC1 + Cl", "type": "chlorination of a saturated carbon", "reaction_enthalpy_ev": -1.142, "delta_g_ev": -1.098}
{"reaction": "O=[N+]([O-])C1CCC([N+](=O)[O-])CC1 + 3 [H][H] → NC1CCC([N+](=O)[O-])CC1 + 2 O", "type": "reduction of the nitro group with hydrogen", "reaction_enthalpy_ev": -4.530, "delta_g_ev": -4.397}